Calculated conformers (gas phase, atoms numbered as in the SMILES, hydrogens last, from a machine-learned potential, ±0.4 kJ/mol):

**CC(C)[C@@H]1C[C@@H](c2ccccc2)CO1**

conformer: shape, relative energy (kJ/mol)
1: C1-C2-C4-C5 -62°; C5-C6-C7-C8 51°, 0.0
2: C1-C2-C4-C5 -61°; C5-C6-C7-C8 86°, 0.2
3: C1-C2-C4-C5 -63°; C5-C6-C7-C8 52°, 0.2
4: C1-C2-C4-C5 61°; C5-C6-C7-C8 87°, 2.8
5: C1-C2-C4-C5 61°; C5-C6-C7-C8 85°, 3.7

**OC[C@@H]1CCN=N1**

1: H8-O1-C2-C3 73°; O1-C2-C3-C4 52°, 0.0
2: H8-O1-C2-C3 67°; O1-C2-C3-C4 57°, 0.3
3: H8-O1-C2-C3 -53°; O1-C2-C3-C4 179°, 1.2
4: H8-O1-C2-C3 165°; O1-C2-C3-C4 47°, 5.6

15
OC[C@@H]1CCN=N1 conformer 1, 0.0 kJ/mol
O -0.785 -1.581 0.903
C 0.587 -1.437 0.581
C 0.841 -0.181 -0.239
C 0.270 1.097 0.374
C -0.963 1.346 -0.489
N -0.843 0.419 -1.643
N 0.114 -0.358 -1.526
H -1.249 -1.839 0.103
H 1.118 -1.365 1.528
H 0.958 -2.310 0.041
H 1.905 -0.122 -0.471
H 0.010 0.956 1.419
H 0.979 1.917 0.295
H -1.899 1.102 0.010
H -1.044 2.356 -0.885

15
OC[C@@H]1CCN=N1 conformer 2, 0.3 kJ/mol
O -0.215 1.741 -1.347
C 0.517 1.668 -0.139
C 0.279 0.355 0.583
C 0.602 -0.906 -0.212
C -0.598 -1.791 0.102
N -1.640 -0.866 0.618
N -1.178 0.252 0.882
H -1.147 1.775 -1.118
H 1.567 1.756 -0.411
H 0.263 2.497 0.524
H 0.783 0.385 1.552
H 1.545 -1.354 0.090
H 0.643 -0.671 -1.273
H -0.411 -2.515 0.897
H -1.010 -2.327 -0.749

15
OC[C@@H]1CCN=N1 conformer 3, 1.2 kJ/mol
O 2.499 1.012 0.549
C 1.162 0.800 0.945
C 0.281 0.420 -0.229
C -1.178 0.136 0.103
C -1.451 -1.104 -0.742
N -0.110 -1.665 -1.051
N 0.794 -0.861 -0.790
H 2.775 0.228 0.067
H 0.812 1.730 1.389
H 1.093 0.014 1.706
H 0.404 1.164 -1.018
H -1.832 0.967 -0.142
H -1.288 -0.089 1.165
H -1.922 -0.879 -1.700
H -2.040 -1.874 -0.252

15
OC[C@@H]1CCN=N1 conformer 4, 5.6 kJ/mol
O 0.445 0.765 -1.602
C -0.843 0.891 -1.015
C -0.873 0.020 0.223
C 0.341 0.174 1.137
C 1.161 -1.060 0.778
N 0.225 -1.962 0.060
N -0.842 -1.405 -0.221
H 0.411 1.111 -2.494
H -1.623 0.559 -1.704
H -1.038 1.929 -0.732
H -1.825 0.178 0.729
H 0.040 0.152 2.182
H 0.882 1.097 0.945
H 1.565 -1.601 1.630
H 1.973 -0.848 0.084

**CCOc1cc(/N=N/c2ncns2)cc(C(F)F)c1**

1: C1-C2-O3-C4 179°; C2-O3-C4-C5 -178°; C5-C6-N7-N8 -178°; N7-N8-C9-N10 -179°; C14-C15-C16-F17 37°, 0.0
2: C1-C2-O3-C4 180°; C2-O3-C4-C5 0°; C5-C6-N7-N8 -180°; N7-N8-C9-N10 -180°; C14-C15-C16-F17 34°, 0.1
3: C1-C2-O3-C4 179°; C2-O3-C4-C5 1°; C5-C6-N7-N8 -1°; N7-N8-C9-N10 -6°; C14-C15-C16-F17 167°, 11.5
4: C1-C2-O3-C4 -179°; C2-O3-C4-C5 -1°; C5-C6-N7-N8 178°; N7-N8-C9-N10 -8°; C14-C15-C16-F17 35°, 13.5
5: C1-C2-O3-C4 -79°; C2-O3-C4-C5 178°; C5-C6-N7-N8 175°; N7-N8-C9-N10 -16°; C14-C15-C16-F17 147°, 19.1

**FC(F)(F)COCOCCl**

1: F1-C2-C5-O6 -179°; C2-C5-O6-C7 -97°; C5-O6-C7-O8 -70°; O6-C7-O8-C9 -66°; C7-O8-C9-Cl10 -72°, 0.0
2: F1-C2-C5-O6 179°; C2-C5-O6-C7 175°; C5-O6-C7-O8 -69°; O6-C7-O8-C9 -66°; C7-O8-C9-Cl10 -73°, 0.1
3: F1-C2-C5-O6 -80°; C2-C5-O6-C7 77°; C5-O6-C7-O8 -84°; O6-C7-O8-C9 -64°; C7-O8-C9-Cl10 -71°, 5.8
4: F1-C2-C5-O6 60°; C2-C5-O6-C7 175°; C5-O6-C7-O8 69°; O6-C7-O8-C9 -180°; C7-O8-C9-Cl10 74°, 11.2
5: F1-C2-C5-O6 -60°; C2-C5-O6-C7 176°; C5-O6-C7-O8 -167°; O6-C7-O8-C9 61°; C7-O8-C9-Cl10 68°, 11.5

16
FC(F)(F)COCOCCl conformer 1, 0.0 kJ/mol
F 0.562 2.710 2.129
C 0.364 1.391 2.019
F -0.418 1.011 3.026
F 1.547 0.787 2.178
C -0.252 1.079 0.673
O -0.484 -0.301 0.537
C 0.521 -0.980 -0.168
O 0.518 -0.649 -1.536
C -0.617 -1.066 -2.213
Cl -0.655 -2.849 -2.444
H -1.206 1.599 0.623
H 0.405 1.465 -0.106
H 0.319 -2.039 -0.026
H 1.514 -0.715 0.188
H -1.530 -0.815 -1.680
H -0.588 -0.626 -3.201

16
FC(F)(F)COCOCCl conformer 2, 0.1 kJ/mol
F -0.990 -2.106 -2.538
C -0.449 -0.937 -2.176
F 0.488 -0.627 -3.069
F -1.402 -0.008 -2.247
C 0.112 -1.056 -0.781
O 0.683 0.182 -0.442
C 1.132 0.222 0.880
O 0.071 0.195 1.805
C -0.731 1.325 1.765
Cl 0.091 2.762 2.468
H -0.707 -1.326 -0.113
H 0.859 -1.854 -0.780
H 1.703 1.143 0.976
H 1.742 -0.649 1.120
H -1.600 1.132 2.380
H -1.002 1.602 0.750

16
FC(F)(F)COCOCCl conformer 3, 5.8 kJ/mol
F -0.491 -1.235 -1.745
C -1.228 -1.341 -0.640
F -0.526 -2.036 0.255
F -2.314 -2.059 -0.957
C -1.676 0.006 -0.094
O -0.707 0.693 0.651
C 0.307 1.330 -0.079
O 1.357 0.465 -0.423
C 2.047 -0.045 0.663
Cl 3.062 1.204 1.473
H -2.033 0.597 -0.941
H -2.505 -0.189 0.580
H 0.673 2.130 0.561
H -0.072 1.716 -1.024
H 1.383 -0.435 1.428
H 2.725 -0.802 0.290

16
FC(F)(F)COCOCCl conformer 4, 11.2 kJ/mol
F 0.419 3.215 0.435
C -0.429 2.677 -0.438
F -1.665 2.993 -0.052
F -0.213 3.251 -1.627
C -0.240 1.186 -0.563
O -0.470 0.624 0.706
C -0.432 -0.754 0.698
O 0.906 -1.165 0.453
C 1.063 -2.529 0.420
Cl 0.393 -3.272 -1.086
H 0.775 0.997 -0.911
H -0.956 0.813 -1.300
H -0.747 -1.088 1.687
H -1.080 -1.172 -0.080
H 0.553 -3.031 1.241
H 2.123 -2.744 0.417

**C=C[C@@H](OC(C)=O)S/C=C/C#CC**

1: C1-C2-C3-O4 -4°; C2-C3-O4-C5 -154°; C3-O4-C5-C6 -174°; C2-C3-S8-C9 -58°; C3-S8-C9-C10 -151°, 0.0
2: C1-C2-C3-O4 -4°; C2-C3-O4-C5 -139°; C3-O4-C5-C6 -177°; C2-C3-S8-C9 166°; C3-S8-C9-C10 146°, 1.2
3: C1-C2-C3-O4 -3°; C2-C3-O4-C5 -138°; C3-O4-C5-C6 -175°; C2-C3-S8-C9 169°; C3-S8-C9-C10 144°, 1.2
4: C1-C2-C3-O4 -3°; C2-C3-O4-C5 -138°; C3-O4-C5-C6 -176°; C2-C3-S8-C9 166°; C3-S8-C9-C10 147°, 1.3
5: C1-C2-C3-O4 114°; C2-C3-O4-C5 -92°; C3-O4-C5-C6 177°; C2-C3-S8-C9 -60°; C3-S8-C9-C10 145°, 6.3

**O=S(=O)(Nc1cncnn1)c1cnn[nH]1**

1: O1-S2-N4-C5 -166°; S2-N4-C5-C6 150°; O1-S2-C11-C12 5°; hydrogen bond N15-H···N10 2.19 Å, 0.0
2: O1-S2-N4-C5 -53°; S2-N4-C5-C6 54°; O1-S2-C11-C12 31°, 2.5
3: O1-S2-N4-C5 -55°; S2-N4-C5-C6 54°; O1-S2-C11-C12 -172°, 3.2